# Reaction energies, calculated (gas phase, 298.15 K, machine-learned potential, ±2 kJ/mol)

| reaction | type | reaction enthalpy (kJ/mol) |
| --- | --- | --- |
| CC(CBr)C(C)(C)C + ammonia (N) ⇌ CC(CN)C(C)(C)C + hydrogen bromide (Br) | exchange of bromine for amino | 26.3 |
| CC(CBr)C(C)(C)C + methane (C) ⇌ ethane (CC) + CC(C)(C)CCBr | exchange of groups with methane | 8.8 |